## Calculated isomers of C14H27N3O2S (isolated molecules, 298.15 K, ±0.9 kcal/mol)

{"isomer": "CC(=O)N[C@]12OCCC[C@H]1[C@@H](C(C)C)S[C@H](N)C[C@@H]2N", "enthalpy_above_the_lowest_of_these_kcal_per_mol": 0.0}
{"isomer": "CCO[C@H]1C[C@H]2S[C@@H](C(N)=O)C[C@@]2(C(C)(C)C)NCN1", "enthalpy_above_the_lowest_of_these_kcal_per_mol": 8.8}
{"isomer": "COC(=O)CN[C@H]1CC[C@]2(C)SC[C@H](N)[C@H]2CC[C@H]1N", "enthalpy_above_the_lowest_of_these_kcal_per_mol": 9.0}
{"isomer": "CC[C@H]1C[C@H]2[C@@H](N)C[C@@](/C=N/O)(OCCNC)C[C@@H]2S1", "enthalpy_above_the_lowest_of_these_kcal_per_mol": 53.4}